**Computed heats of reaction (isolated molecules, 298.15 K, ±0.6 kcal/mol)**

| reaction | type | heat of reaction (kcal/mol) | Gibbs energy of reaction (kcal/mol) |
| --- | --- | --- | --- |
| C#CC(C)Cc1ccccc1 + O[N+](=O)[O-] -> C#CC(C)Cc1ccc([N+](=O)[O-])cc1 + O | nitration of the aromatic ring with nitric acid | -31.0 | -29.5 |
| C#CC(C)Cc1ccccc1 + C -> C#CCCc1ccccc1 + CC | exchange of groups with methane | 4.1 | 2.8 |
| C#CCC(C)C#C + [H][H] -> C#CCC(C)C=C | hydrogenation of the C#C bond to C=C | -40.4 | -31.6 |
| C#CCC(C)C#C + ClCl -> C#CCC(C#C)CCl + Cl | chlorination of a saturated carbon | -27.6 | -27.0 |
| C#CCC(C)C(=O)N=[N+]=[N-] + C#C -> C#CCC(C)C(=O)n1ccnn1 | addition of acetylene to the azide | -60.0 | -47.1 |
| C#CCC(C)C(=O)N=[N+]=[N-] -> C#CCC(C)N=C=O + N#N | rearrangement of the acyl azide to the isocyanate | -56.2 | -66.8 |
| C#CCC(C)C(=O)OC + [H][H] -> C=CCC(C)C(=O)OC | hydrogenation of the C#C bond to C=C | -40.2 | -31.2 |
| C#CCC(C)C(=O)OC + C -> C#CCCC(=O)OC + CC | exchange of groups with methane | 3.9 | 2.6 |
| C#CCC(C)C(C)(C)C + ClCl -> C#CC(Cl)C(C)C(C)(C)C + Cl | chlorination of a saturated carbon | -25.8 | -24.8 |
| C#CCC(C)C(C)(C)C + C -> C#CCC(C)C(C)C + CC | exchange of groups with methane | 3.5 | 2.2 |
| C#CCC(C)C(C)=O + NO -> C#CCC(C)C(C)=NO + O | oxime formation | -10.5 | -8.7 |
| C#CCC(C)C(C)=O + C#N -> C#CCC(C)C(C)(O)C#N | addition of hydrogen cyanide to the carbonyl group | -10.1 | 1.9 |
| C#CCC(C)C(N)=O + C -> C#CCCC + CC(N)=O | exchange of groups with methane | 4.0 | 0.4 |
| C#CCC(C)C(N)=O + C -> C#CCC + CCC(N)=O | exchange of groups with methane | 4.2 | 0.9 |
| C#CCC(C)C1CC1 + ClCl -> C#CCC(C)C1CC1Cl + Cl | chlorination of a saturated carbon | -28.3 | -27.5 |
| C#CCC(C)C1CC1 + [H][H] -> C#CCC(C)CCC | opening of the three-membered ring with hydrogen | -35.4 | -27.6 |
| C#CCC(C)C=C + C -> C#CCC(C)C + C=C | exchange of groups with methane | 4.5 | 3.8 |
| C#CCC(C)C=C + C=CC=C -> C#CCC(C)C1CC=CCC1 | Diels-Alder reaction with 1,3-butadiene | -38.8 | -23.6 |
| C#CCC(C)Cc1ccccc1 + O[N+](=O)[O-] -> C#CCC(C)Cc1ccc([N+](=O)[O-])cc1 + O | nitration of the aromatic ring with nitric acid | -31.2 | -29.7 |
| C#CCC(C)Cc1ccccc1 + [H][H] -> C=CCC(C)Cc1ccccc1 | hydrogenation of the C#C bond to C=C | -38.9 | -30.4 |
| C#CCC(C)NC(C)=O + C -> C#CCC + CCNC(C)=O | exchange of groups with methane | 6.6 | 4.0 |
| C#CCC(C)NC(C)=O + [H][H] -> C=CCC(C)NC(C)=O | hydrogenation of the C#C bond to C=C | -39.3 | -30.4 |
| C#CCC(C)OS(=O)(=O)O + ClCl -> C#CC(Cl)C(C)OS(=O)(=O)O + Cl | chlorination of a saturated carbon | -24.4 | -24.2 |
| C#CCC(C)OS(=O)(=O)O + ClCl -> C#CCC(C)(Cl)OS(=O)(=O)O + Cl | chlorination of a saturated carbon | -25.6 | -25.1 |